Reaction enthalpies from bond strengths (calculated, gas phase, 298.15 K, bond dissociation enthalpies in kJ/mol, ±2 kJ/mol)

COC(=O)CSC + ClCl → COC(=O)CSCCl + Cl; broken C-H in COC(=O)CSC 395.9, Cl-Cl in ClCl 242.0; formed C-Cl in COC(=O)CSCCl 320.8, H-Cl in Cl 431.1; ΔH 637.9 - 751.9 = -114.0 kJ/mol